**Conformers (calculated, gas phase, atoms numbered as in the SMILES, hydrogens last, ±0.1 kcal/mol)**

**COCc1ccc(SC)[nH]1**

conformer,shape,relative energy (kcal/mol)
1,C1-O2-C3-C4 -68°; O2-C3-C4-C5 129°; C6-C7-S8-C9 93°,0.00
2,C1-O2-C3-C4 68°; O2-C3-C4-C5 -131°; C6-C7-S8-C9 89°,0.07
3,C1-O2-C3-C4 174°; O2-C3-C4-C5 147°; C6-C7-S8-C9 -89°,0.82
4,C1-O2-C3-C4 -67°; O2-C3-C4-C5 130°; C6-C7-S8-C9 -19°,1.87

**C[C@@H](NO)O[C@@H]1CS[C@H](C)[C@@H]1F**

conformer,shape,relative energy (kcal/mol)
1,C1-C2-N3-O4 178°; C2-N3-O4-H18 -52°; C1-C2-O5-C6 106°; C2-O5-C6-C7 -162°,0.00
2,C1-C2-N3-O4 179°; C2-N3-O4-H18 128°; C1-C2-O5-C6 144°; C2-O5-C6-C7 -86°,0.25
3,C1-C2-N3-O4 47°; C2-N3-O4-H18 99°; C1-C2-O5-C6 174°; C2-O5-C6-C7 -120°,1.08
4,C1-C2-N3-O4 -60°; C2-N3-O4-H18 -125°; C1-C2-O5-C6 168°; C2-O5-C6-C7 -144°,1.20
5,C1-C2-N3-O4 -63°; C2-N3-O4-H18 -126°; C1-C2-O5-C6 163°; C2-O5-C6-C7 -87°,1.46